# Computed isomers (isolated molecules, 298.15 K)

## C10H11ClO2Si (±0.2 kcal/mol)

isomer: enthalpy above the lowest of these (kcal/mol)
O=C1OC[C@H]([SiH3])[C@@H]1c1ccc(Cl)cc1: 0.8
O=C1OC[C@H]([SiH3])[C@H]1c1ccc(Cl)cc1: 0.0

## C6H13N (±0.17 kcal/mol)

C/C=N\CC(C)C: 3.4
C/C=N/CC(C)C: 0.0

## C11H17N5O4S2 (±0.3 kcal/mol)

C[C@H]1CNC[C@H](S(=O)(=O)N(C#N)c2[nH]ccc2S(N)(=O)=O)C1: 0.7
C[C@H]1CNC[C@@H](S(=O)(=O)N(C#N)c2[nH]ccc2S(N)(=O)=O)C1: 0.0

## C11H11ClO (±0.2 kcal/mol)

C=CCO/C=C/c1ccc(Cl)cc1: 0.5
C=CCO/C=C\c1ccc(Cl)cc1: 0.0

## C18H29NO2SSi (±0.3 kcal/mol)

CC[C@H]1C[C@H](C(=O)Nc2ccccc2)SC[C@@H]1OC[Si](C)(C)C: 2.9
CC[C@H]1C[C@@H](C(=O)Nc2ccccc2)SC[C@@H]1OC[Si](C)(C)C: 2.0
CC[C@H]1C[C@@H](C(=O)Nc2ccccc2)SC[C@H]1OC[Si](C)(C)C: 1.1
CC[C@H]1C[C@H](C(=O)Nc2ccccc2)SC[C@H]1OC[Si](C)(C)C: 0.0

## C8H12O2 (±0.5 kcal/mol)

CO/C=C/[C@H](C=O)C1CC1: 24.9
CC/C=C/[C@H](C=O)[C@H]1CO1: 22.3
C=CC/C=C/[C@H](C=O)CO: 10.8
C=C/C=C/[C@H](C=O)CCO: 7.4
CC(C)/C=C/C(C=O)C=O: 0.0